## Deprotonation enthalpies of CC1CC(C#N)CO1 (calculated, isolated molecules, 298.15 K, ±0.02 eV)

ion formed: atom, deprotonation enthalpy (eV)
CC1C[C-](C#N)CO1: C, 15.973